Vibrations (computed, isolated molecules, harmonic)

NC(=O)N1CCN(C2CC2)CC1, C8H15N3O:

Harmonic vibrations (cm^-1): 40, 84, 90, 122, 181, 204, 289, 338, 352, 416, 442, 448, 456, 485, 519, 577, 600, 621, 756, 761, 790, 805, 838, 857, 892, 937, 985, 1004, 1021, 1050, 1070, 1075, 1078, 1083, 1124, 1140, 1173, 1197, 1202, 1218, 1227, 1245, 1264, 1307, 1318, 1339, 1367, 1389, 1407, 1410, 1428, 1460, 1465, 1476, 1494, 1503, 1508, 1514, 1633, 1753, 2935, 2951, 3054, 3056, 3061, 3082, 3087, 3145, 3149, 3154, 3157, 3239, 3251, 3578, 3690
Zero-point energy: 149.3 kcal/mol
Entropy at 298.15 K (vibrations below 60 cm^-1 counted as 60): 435.3 J/(mol K)
Rotational constants (GHz): 2.332, 0.516, 0.471

NC(=O)N1CCN(C=O)CC1, C6H11N3O2:

Harmonic vibrations (cm^-1): 34, 65, 92, 132, 280, 305, 326, 344, 386, 425, 455, 460, 518, 568, 601, 610, 664, 754, 788, 826, 856, 957, 983, 1022, 1028, 1061, 1079, 1115, 1163, 1214, 1228, 1239, 1286, 1318, 1330, 1368, 1388, 1402, 1410, 1426, 1463, 1477, 1477, 1491, 1498, 1506, 1634, 1746, 1756, 2984, 3029, 3034, 3054, 3058, 3106, 3133, 3148, 3156, 3580, 3693
Zero-point energy: 116.6 kcal/mol
Entropy at 298.15 K (vibrations below 60 cm^-1 counted as 60): 416.2 J/(mol K)
Rotational constants (GHz): 2.637, 0.682, 0.596

NC(=O)N1CCN(CO)CC1, C6H13N3O2:

Harmonic vibrations (cm^-1): 41, 91, 99, 142, 206, 265, 331, 343, 364, 379, 426, 458, 468, 502, 541, 591, 607, 631, 759, 787, 815, 858, 952, 993, 1018, 1048, 1072, 1082, 1107, 1122, 1165, 1175, 1202, 1230, 1246, 1280, 1319, 1323, 1342, 1369, 1386, 1400, 1411, 1417, 1452, 1465, 1477, 1496, 1504, 1510, 1531, 1633, 1753, 2939, 2953, 2987, 3045, 3055, 3057, 3081, 3107, 3147, 3158, 3579, 3691, 3823
Zero-point energy: 131.2 kcal/mol
Entropy at 298.15 K (vibrations below 60 cm^-1 counted as 60): 422.2 J/(mol K)
Rotational constants (GHz): 2.466, 0.635, 0.573

NC(=O)N1CCN(Cc2ccccc2)CC1, C12H17N3O:

Harmonic vibrations (cm^-1): 25, 38, 48, 75, 91, 173, 185, 222, 275, 294, 306, 336, 395, 411, 418, 425, 470, 493, 516, 574, 584, 617, 628, 651, 710, 752, 762, 791, 828, 836, 863, 866, 928, 963, 991, 1007, 1016, 1017, 1020, 1036, 1050, 1088, 1098, 1101, 1124, 1158, 1170, 1173, 1194, 1196, 1231, 1235, 1241, 1279, 1312, 1314, 1336, 1342, 1357, 1367, 1386, 1407, 1415, 1438, 1465, 1486, 1488, 1495, 1497, 1506, 1511, 1533, 1634, 1634, 1655, 1758, 2922, 2930, 2936, 3007, 3011, 3053, 3081, 3090, 3133, 3148, 3171, 3180, 3189, 3197, 3207, 3585, 3698
Zero-point energy: 178.5 kcal/mol
Entropy at 298.15 K (vibrations below 60 cm^-1 counted as 60): 499.9 J/(mol K)
Rotational constants (GHz): 1.512, 0.220, 0.211

NCN1CCN(C(F)(F)F)CC1, C6H12F3N3:

Harmonic vibrations (cm^-1): 57, 71, 112, 154, 190, 241, 270, 285, 300, 340, 412, 435, 457, 476, 498, 568, 602, 605, 706, 785, 798, 864, 876, 923, 981, 990, 1028, 1079, 1089, 1130, 1140, 1147, 1170, 1186, 1207, 1232, 1249, 1284, 1300, 1322, 1332, 1374, 1392, 1396, 1397, 1414, 1433, 1446, 1490, 1499, 1500, 1511, 1516, 1669, 2936, 2943, 2963, 3009, 3009, 3078, 3084, 3092, 3129, 3130, 3522, 3615
Zero-point energy: 125.0 kcal/mol
Entropy at 298.15 K (vibrations below 60 cm^-1 counted as 60): 436.0 J/(mol K)
Rotational constants (GHz): 2.400, 0.460, 0.426

NCN1CCN(C(N)=O)CC1, C6H14N4O:

Harmonic vibrations (cm^-1): 38, 88, 97, 147, 196, 257, 303, 339, 360, 374, 423, 457, 462, 494, 530, 585, 606, 622, 760, 780, 790, 854, 866, 920, 970, 997, 1021, 1074, 1080, 1118, 1130, 1160, 1168, 1197, 1230, 1235, 1283, 1307, 1326, 1339, 1369, 1387, 1392, 1409, 1416, 1439, 1467, 1477, 1492, 1501, 1506, 1512, 1633, 1669, 1753, 2927, 2938, 2964, 3053, 3055, 3072, 3076, 3088, 3146, 3157, 3518, 3578, 3611, 3690
Zero-point energy: 139.1 kcal/mol
Entropy at 298.15 K (vibrations below 60 cm^-1 counted as 60): 425.2 J/(mol K)
Rotational constants (GHz): 2.479, 0.632, 0.569